Tautomers, computed (gas phase, 298.15 K, ±0.4 kcal/mol):

tautomer A	tautomer B	ΔH (A to B) (kcal/mol)	ΔG (A to B) (kcal/mol)
CN(C)C(C)(C)C=CO	CN(C)C(C)(C)CC=O	-8.6	-8.6
COC(O)=CC(C)(C)O	COC(=O)CC(C)(C)O	-25.1	-25.5
COC(O)=CC(C)(C)S	COC(=O)CC(C)(C)S	-25.3	-25.2
COC(C)(C)C=C(O)O	COC(C)(C)CC(=O)O	-20.1	-20.5
C=C(O)CC(C)(C)OC	COC(C)(C)CC(C)=O	-8.2	-9.0
COC(C)(C)C=C(C)O	COC(C)(C)CC(C)=O	-5.3	-6.3
COC(C)(C)C=CO	COC(C)(C)CC=O	-4.0	-5.7
COCC(C)(C)C(=N)O	COCC(C)(C)C(N)=O	-12.3	-12.6
CSC(C)(C)C=C(C)O	CSC(C)(C)CC(C)=O	-5.7	-6.0
C=C(O)CC(C)(C)SC	CSC(C)(C)CC(C)=O	-9.2	-9.9